**Proton affinities of COC(=O)c1cscc1C(C)=O, calculated (gas phase, 298.15 K, ±2 kJ/mol)**

ion formed                atom  proton affinity (kJ/mol)
COC(=O)c1cscc1C(C)=[OH+]  O     939.3